**Computed proton affinities (gas phase, 298.15 K, machine-learned potential, ±0.019 eV)**

**CC=CCNC(C)=O**

| ion formed | atom | proton affinity (eV) |
| --- | --- | --- |
| CC=CCNC(C)=[OH+] | O | 9.397 |

**COCCC(=N)N**

| ion formed | atom | proton affinity (eV) |
| --- | --- | --- |
| COCCC(N)=[NH2+] | N | 10.403 |

**NCC(=O)CS**

| ion formed | atom | proton affinity (eV) |
| --- | --- | --- |
| [NH3+]CC(=O)CS | N | 9.395 |
| NCC(=[OH+])CS | O | 8.602 |
| NCC(=O)C[SH2+] | S | 8.413 |